Heats of reaction, computed (isolated molecules, 298.15 K, ±3 kJ/mol)

reaction: type; heat of reaction (kJ/mol)
- CC#CC1C=CC(c2ccncc2)C=C1 + ClCl (chlorine) -> CC#CC1C=CC(c2ccncc2Cl)C=C1 + Cl (hydrogen chloride): chlorination of the aromatic ring; -120
- CC(=O)NCSCCl + O (water) -> CC(=O)NCSCO + Cl (hydrogen chloride): exchange of chlorine for hydroxyl; 3
- O=CC1CC(O)CCC1C(F)(F)F + C (methane) -> CC1CCC(O)CC1C=O + FC(F)F (fluoroform): exchange of groups with methane; 37
- CC1CC(Br)OC1=O -> CC1C=COC1=O + Br (hydrogen bromide): loss of hydrogen bromide; 73